Vibrations, computed (gas phase, harmonic)

CC[C@@H]1C[C@H](O)C(=O)O1, C6H10O3:

Harmonic vibrations (cm^-1): 79, 108, 124, 198, 246, 252, 354, 379, 426, 446, 544, 584, 639, 718, 798, 825, 891, 969, 997, 1028, 1049, 1098, 1135, 1150, 1177, 1207, 1229, 1278, 1285, 1305, 1347, 1375, 1403, 1421, 1429, 1432, 1482, 1501, 1508, 1517, 1846, 2989, 3034, 3039, 3046, 3067, 3084, 3121, 3137, 3140, 3768
Zero-point energy: 420 kJ/mol
Entropy at 298.15 K (vibrations below 60 cm^-1 counted as 60): 386.8 J/(mol K)
Rotational constants (GHz): 3.350, 1.080, 0.867

CC[C@@]1(S(=O)(=O)N[P@@](C)COC)CCCO1, C9H20NO4PS:

Harmonic vibrations (cm^-1): 30, 43, 49, 65, 82, 90, 98, 135, 150, 156, 175, 196, 211, 218, 230, 248, 260, 282, 296, 322, 325, 348, 381, 421, 430, 475, 560, 583, 603, 691, 702, 721, 743, 784, 787, 819, 847, 865, 902, 927, 938, 944, 963, 974, 986, 992, 1061, 1075, 1093, 1141, 1151, 1179, 1184, 1189, 1213, 1216, 1236, 1254, 1267, 1271, 1283, 1313, 1323, 1328, 1346, 1349, 1382, 1396, 1402, 1416, 1467, 1470, 1477, 1488, 1490, 1492, 1499, 1506, 1512, 1517, 1517, 1535, 2980, 3003, 3031, 3035, 3050, 3052, 3064, 3066, 3077, 3089, 3104, 3114, 3121, 3123, 3127, 3137, 3142, 3145, 3151, 3557
Zero-point energy: 791 kJ/mol
Entropy at 298.15 K (vibrations below 60 cm^-1 counted as 60): 594.4 J/(mol K)
Rotational constants (GHz): 0.748, 0.280, 0.274

CC[C@@]1(S(=O)(=O)N[P@](C)COC)CCCO1, C9H20NO4PS:

Harmonic vibrations (cm^-1): 30, 45, 50, 80, 82, 100, 107, 143, 157, 184, 196, 208, 214, 219, 232, 257, 268, 274, 319, 326, 334, 365, 392, 423, 441, 509, 529, 564, 606, 641, 705, 730, 741, 781, 787, 834, 846, 887, 902, 923, 937, 948, 966, 977, 982, 986, 1042, 1078, 1100, 1125, 1148, 1172, 1185, 1191, 1207, 1216, 1229, 1256, 1267, 1284, 1301, 1317, 1322, 1343, 1343, 1348, 1374, 1394, 1402, 1431, 1467, 1471, 1476, 1490, 1493, 1495, 1498, 1506, 1507, 1517, 1519, 1529, 2982, 2999, 3034, 3037, 3046, 3052, 3060, 3067, 3069, 3078, 3084, 3118, 3122, 3125, 3133, 3139, 3141, 3141, 3154, 3537
Zero-point energy: 792 kJ/mol
Entropy at 298.15 K (vibrations below 60 cm^-1 counted as 60): 585.5 J/(mol K)
Rotational constants (GHz): 0.601, 0.347, 0.319

O=C(/C=C\Cc1ccccc1)OCB(O)O, C11H13BO4:

Harmonic vibrations (cm^-1): 18, 26, 31, 50, 66, 114, 135, 180, 216, 235, 275, 295, 369, 383, 394, 411, 441, 498, 504, 563, 606, 628, 656, 707, 718, 733, 764, 773, 800, 827, 859, 862, 876, 924, 934, 950, 991, 1006, 1007, 1018, 1019, 1042, 1050, 1056, 1104, 1115, 1172, 1193, 1199, 1224, 1248, 1280, 1288, 1324, 1334, 1334, 1364, 1423, 1448, 1468, 1477, 1488, 1490, 1532, 1633, 1651, 1694, 1731, 3052, 3054, 3143, 3146, 3159, 3167, 3178, 3187, 3196, 3206, 3207, 3713, 3848
Zero-point energy: 607 kJ/mol
Entropy at 298.15 K (vibrations below 60 cm^-1 counted as 60): 519.6 J/(mol K)
Rotational constants (GHz): 1.438, 0.201, 0.194